Bonds broken and formed (computed, isolated molecules, 298.15 K, bond dissociation enthalpies in kJ/mol, machine-learned potential, ±2 kJ/mol):

O=CCC(CS)c1ccc(Cl)cc1 + ammonia (N) -> NCC=O + SCCc1ccc(Cl)cc1: ΔH 41 kJ/mol
  broken: C-C in O=CCC(CS)c1ccc(Cl)cc1 291, N-H in ammonia (N) 449
  formed: C-N in NCC=O 332, C-H in SCCc1ccc(Cl)cc1 367